Bond strengths of NC(=O)c1cncs1, calculated (gas phase, 298.15 K, ±0.02 eV)

bond: radicals formed, bond dissociation enthalpy (eV)
C-N: [NH2] + O=[C]c1cncs1, 4.230
C-C: N[C]=O + [c]1cncs1, 4.585
N-H: [NH]C(=O)c1cncs1 + [H], 4.812
C-H: NC(=O)c1[c]ncs1 + [H], 4.900
C-H: NC(=O)c1cn[c]s1 + [H], 4.844